# Deprotonation enthalpies (computed, gas phase, 298.15 K, ±0.5 kcal/mol)

## C#Cc1ccnc(CN)n1

| ion formed | atom | deprotonation enthalpy (kcal/mol) |
| --- | --- | --- |
| [C-]#Cc1ccnc(CN)n1 | C | 359.5 |

## C#Cc1ccncn1

| ion formed | atom | deprotonation enthalpy (kcal/mol) |
| --- | --- | --- |
| [C-]#Cc1ccncn1 | C | 361.1 |

## C#Cc1nccc(-c2ccccc2)n1

| ion formed | atom | deprotonation enthalpy (kcal/mol) |
| --- | --- | --- |
| [C-]#Cc1nccc(-c2ccccc2)n1 | C | 366.2 |

## C#Cc1nccc(-c2cccs2)n1

| ion formed | atom | deprotonation enthalpy (kcal/mol) |
| --- | --- | --- |
| [C-]#Cc1nccc(-c2cccs2)n1 | C | 365.8 |

## C#Cc1nccc(Br)n1

| ion formed | atom | deprotonation enthalpy (kcal/mol) |
| --- | --- | --- |
| [C-]#Cc1nccc(Br)n1 | C | 361.3 |

## C#Cc1nccc(C#CC)n1

| ion formed | atom | deprotonation enthalpy (kcal/mol) |
| --- | --- | --- |
| [C-]#Cc1nccc(C#CC)n1 | C | 367.1 |

## C#Cc1nccc(C(=O)O)n1

| ion formed | atom | deprotonation enthalpy (kcal/mol) |
| --- | --- | --- |
| C#Cc1nccc(C(=O)[O-])n1 | O | 335.2 |
| [C-]#Cc1nccc(C(=O)O)n1 | C | 355.6 |

## C#Cc1nccc(C(C)(C)C)n1

| ion formed | atom | deprotonation enthalpy (kcal/mol) |
| --- | --- | --- |
| [C-]#Cc1nccc(C(C)(C)C)n1 | C | 367.6 |

## C#Cc1nccc(C(F)(F)F)n1

| ion formed | atom | deprotonation enthalpy (kcal/mol) |
| --- | --- | --- |
| [C-]#Cc1nccc(C(F)(F)F)n1 | C | 360.3 |

## C#Cc1nccc(CO)n1

| ion formed | atom | deprotonation enthalpy (kcal/mol) |
| --- | --- | --- |
| C#Cc1nccc(C[O-])n1 | O | 361.0 |
| [C-]#Cc1nccc(CO)n1 | C | 362.5 |

## C#Cc1nccc(S)n1

| ion formed | atom | deprotonation enthalpy (kcal/mol) |
| --- | --- | --- |
| C#Cc1nccc([S-])n1 | S | 328.2 |
| [C-]#Cc1nccc(S)n1 | C | 364.2 |

## C#Cc1nccc(SC)n1

| ion formed | atom | deprotonation enthalpy (kcal/mol) |
| --- | --- | --- |
| [C-]#Cc1nccc(SC)n1 | C | 365.2 |